Computed bond lengths and angles of CN(C)c1ccc(C2CC2)nc1 (isolated molecules, atoms numbered as in the SMILES, hydrogens last)

{"bond": "C1-N2", "length_angstrom": 1.449}
{"bond": "N2-C3", "length_angstrom": 1.449}
{"bond": "N2-C4", "length_angstrom": 1.392}
{"bond": "C4:C5", "length_angstrom": 1.402}
{"bond": "C5:C6", "length_angstrom": 1.383}
{"bond": "C6:C7", "length_angstrom": 1.396}
{"bond": "C7-C8", "length_angstrom": 1.482}
{"bond": "C8-C9", "length_angstrom": 1.508}
{"bond": "C9-C10", "length_angstrom": 1.497}
{"bond": "C7:N11", "length_angstrom": 1.335}
{"bond": "N11:C12", "length_angstrom": 1.334}
{"bond": "C12:C4", "length_angstrom": 1.403}
{"bond": "C10-C8", "length_angstrom": 1.508}
{"bond": "C1-H13", "length_angstrom": 1.088}
{"bond": "C1-H14", "length_angstrom": 1.086}
{"bond": "C1-H15", "length_angstrom": 1.097}
{"bond": "C3-H16", "length_angstrom": 1.086}
{"bond": "C3-H17", "length_angstrom": 1.088}
{"bond": "C3-H18", "length_angstrom": 1.097}
{"bond": "C5-H19", "length_angstrom": 1.079}
{"bond": "C6-H20", "length_angstrom": 1.082}
{"bond": "C8-H21", "length_angstrom": 1.079}
{"bond": "C9-H22", "length_angstrom": 1.079}
{"bond": "C9-H23", "length_angstrom": 1.080}
{"bond": "C10-H24", "length_angstrom": 1.080}
{"bond": "C10-H25", "length_angstrom": 1.079}
{"bond": "C12-H26", "length_angstrom": 1.080}

{"angle": "C1-N2-C3", "value_degrees": 115.1}
{"angle": "C1-N2-C4", "value_degrees": 116.9}
{"angle": "C3-N2-C4", "value_degrees": 116.7}
{"angle": "N2-C4-C5", "value_degrees": 122.1}
{"angle": "N2-C4-C12", "value_degrees": 122.0}
{"angle": "C5-C4-C12", "value_degrees": 115.9}
{"angle": "C4-C5-C6", "value_degrees": 119.7}
{"angle": "C5-C6-C7", "value_degrees": 120.0}
{"angle": "C6-C7-C8", "value_degrees": 122.8}
{"angle": "C6-C7-N11", "value_degrees": 120.9}
{"angle": "C8-C7-N11", "value_degrees": 116.3}
{"angle": "C7-C8-C9", "value_degrees": 120.6}
{"angle": "C7-C8-C10", "value_degrees": 120.4}
{"angle": "C9-C8-C10", "value_degrees": 59.5}